Chain link cut from silicon, H90Si58, heated, 1.5 ps at each temperature, calculated:

| temperature (K) | bonds left from before heating | pieces | outcome |
| --- | --- | --- | --- |
| 300 | 100% | 1 | holds its shape |
| 700 | 100% | 1 | holds its shape |
| 1100 | 100% | 1 | holds its shape |
| 1600 | 100% | 1 | holds its shape |
| 2200 | 100% | 1 | holds its shape |

---

Cross cut from magnesium oxide, Mg16O16:

Root-mean-square spreads of the atoms along three axes (Å): as cut 2.7 × 2.3 × 2.3, relaxed 2.4 × 2.2 × 1.6

Energy released: 27.8 eV, ±2%

---

Gate cut from table salt, Na23Cl23, heated, 1.5 ps at each temperature:

temperature (K): 300, 700, 1100, 1600, 2200
bonds left from before heating: 99%, 90%, 80%, 58%, 43%
pieces: 1, 1, 1, 1, 1
outcome: bends but holds, bends but holds, rearranges, loses its order, loses its order

Relaxed (Å):
Na (-10.53, 0.41, 4.08); Cl (-8.91, 2.29, 3.26); Cl (-10.41, -1.23, 2.07); Na (-8.60, -2.19, 3.66); Cl (-9.47, -1.17, 5.92); Na (-7.86, -0.09, 7.59); Na (-7.73, 3.22, 5.31); Cl (-7.76, 2.53, 7.79); Na (-8.61, 0.34, 0.98); Cl (-6.56, -0.76, 2.88); Na (-4.89, -0.29, 4.79); Cl (-5.22, -0.45, 7.45); Cl (-6.89, 1.84, -0.14); Na (-6.30, 1.92, 2.31); Cl (-5.14, 2.54, 4.77); Na (-5.19, 2.25, 7.58); Cl (-2.27, -0.18, 4.89); Na (-2.51, -0.21, 7.59); Na (-2.41, 2.51, 5.14); Cl (-2.62, 2.51, 7.85); Na (0.35, 0.05, 5.24); Cl (0.12, -0.26, 7.95); Cl (0.23, 2.77, 5.21); Na (0.04, 2.47, 7.91); Cl (2.99, -0.01, 5.30); Na (2.77, 0.02, 8.02); Na (2.87, 2.72, 5.55); Cl (2.64, 2.72, 8.28); Na (5.58, 0.28, 5.73); Cl (5.41, -0.02, 8.38); Cl (5.51, 2.93, 5.64); Na (5.29, 2.74, 8.30); Na (9.30, 1.49, -1.91); Cl (9.08, 0.84, 0.54); Na (8.42, 1.15, 3.00); Cl (8.28, 0.20, 5.50); Na (8.01, 0.34, 8.39); Cl (9.38, 3.97, -1.85); Na (9.10, 3.65, 0.68); Cl (8.43, 3.70, 3.17); Na (8.27, 3.35, 5.80); Cl (7.89, 3.04, 8.60); Na (10.84, 0.52, 6.30); Cl (10.58, 0.16, 8.85); Cl (10.95, 3.08, 6.25); Na (10.49, 2.79, 8.77)